# Tautomeric equilibria, calculated (gas phase, 298.15 K, from a machine-learned potential, ±2 kJ/mol)

tautomer A: tautomer B, ΔH (A to B) (kJ/mol), ΔG (A to B) (kJ/mol)
C=C(O)Oc1cccc(C=O)n1: CC(=O)Oc1cccc(C=O)n1, -89, -94
C=C(O)Oc1cccc(Cc2ccccc2)n1: CC(=O)Oc1cccc(Cc2ccccc2)n1, -85, -90
C=C(O)OC1=CC=CC(=Cc2ccccc2)N1: CC(=O)Oc1cccc(Cc2ccccc2)n1, -190, -192
CC(=O)OC1=CC=CC(=Cc2ccccc2)N1: CC(=O)Oc1cccc(Cc2ccccc2)n1, -88, -87
C=C(O)Oc1cccc(F)n1: CC(=O)Oc1cccc(F)n1, -88, -93
C=C(O)Oc1cccc(=O)[nH]1: CC(=O)Oc1cccc(O)n1, -118, -120
CC(=O)Oc1cccc(=O)[nH]1: CC(=O)Oc1cccc(O)n1, -18, -18
C=C(O)Oc1cccc(O)n1: CC(=O)Oc1cccc(O)n1, -91, -96
C=C(O)Oc1cccc(OC(C)=O)n1: CC(=O)Oc1cccc(OC(C)=O)n1, -88, -91
C=C(O)Oc1cccc(OC(=C)O)n1: CC(=O)Oc1cccc(OC(C)=O)n1, -183, -190
C=C(O)Oc1cccc(S(C)(=O)=O)n1: CC(=O)Oc1cccc(S(C)(=O)=O)n1, -88, -93
CC(=O)C1=CC=CC(=C(C)C)N1: CC(=O)c1cccc(C(C)C)n1, -83, -79
C=C(O)C1=CC=CC(=C(C)C)N1: CC(=O)c1cccc(C(C)C)n1, -148, -145
C=C(O)c1cccc(C(C)C)n1: CC(=O)c1cccc(C(C)C)n1, -34, -38
C=C(O)c1cccc(C2CC2)n1: CC(=O)c1cccc(C2CC2)n1, -41, -45
C=C(O)c1cccc(C=O)n1: CC(=O)c1cccc(C=O)n1, -36, -39
C=C(O)c1cccc(CN)n1: CC(=O)c1cccc(CN)n1, -34, -37
C=C(O)c1cccc(CO)n1: CC(=O)c1cccc(CO)n1, -41, -42